**Bond dissociation enthalpies (calculated, gas phase, 298.15 K, some bonds left out, machine-learned potential, ±2 kJ/mol)**

**CCCOC(=O)C(O)F**

{"bond": "C-C", "radicals_formed": "methyl radical, [CH3] + [CH2]COC(=O)C(O)F", "bond_dissociation_enthalpy_kj_per_mol": 381}
{"bond": "C-C", "radicals_formed": "ethyl radical, [CH2]C + [CH2]OC(=O)C(O)F", "bond_dissociation_enthalpy_kj_per_mol": 379}
{"bond": "C-O", "radicals_formed": "CCC[O] + O=[C]C(O)F", "bond_dissociation_enthalpy_kj_per_mol": 429}
{"bond": "C-C", "radicals_formed": "CCCO[C]=O + O[CH]F", "bond_dissociation_enthalpy_kj_per_mol": 379}
{"bond": "C-O", "radicals_formed": "CCCOC(=O)[CH]F + hydroxyl radical, [OH]", "bond_dissociation_enthalpy_kj_per_mol": 410}
{"bond": "C-F", "radicals_formed": "CCCOC(=O)[CH]O + fluorine atom, [F]", "bond_dissociation_enthalpy_kj_per_mol": 430}
{"bond": "C-H", "radicals_formed": "[CH2]CCOC(=O)C(O)F + hydrogen atom, [H]", "bond_dissociation_enthalpy_kj_per_mol": 427}
{"bond": "C-H", "radicals_formed": "C[CH]COC(=O)C(O)F + hydrogen atom, [H]", "bond_dissociation_enthalpy_kj_per_mol": 415}
{"bond": "C-H", "radicals_formed": "CC[CH]OC(=O)C(O)F + hydrogen atom, [H]", "bond_dissociation_enthalpy_kj_per_mol": 414}
{"bond": "C-H", "radicals_formed": "CCCOC(=O)[C](O)F + hydrogen atom, [H]", "bond_dissociation_enthalpy_kj_per_mol": 384}
{"bond": "O-H", "radicals_formed": "CCCOC(=O)C([O])F + hydrogen atom, [H]", "bond_dissociation_enthalpy_kj_per_mol": 454}

**CC(C)C=C(O)Cc1cccs1**

{"bond": "C-C", "radicals_formed": "methyl radical, [CH3] + C[CH]C=C(O)Cc1cccs1", "bond_dissociation_enthalpy_kj_per_mol": 314}
{"bond": "C-C", "radicals_formed": "isopropyl radical, C[CH]C + [CH]=C(O)Cc1cccs1", "bond_dissociation_enthalpy_kj_per_mol": 422}
{"bond": "C-O", "radicals_formed": "CC(C)C=[C]Cc1cccs1 + hydroxyl radical, [OH]", "bond_dissociation_enthalpy_kj_per_mol": 458}
{"bond": "C-C", "radicals_formed": "CC(C)C=[C]O + [CH2]c1cccs1", "bond_dissociation_enthalpy_kj_per_mol": 366}
{"bond": "C-C", "radicals_formed": "[CH2]C(O)=CC(C)C + [c]1cccs1", "bond_dissociation_enthalpy_kj_per_mol": 398}
{"bond": "C-H", "radicals_formed": "[CH2]C(C)C=C(O)Cc1cccs1 + hydrogen atom, [H]", "bond_dissociation_enthalpy_kj_per_mol": 426}
{"bond": "C-H", "radicals_formed": "C[C](C)C=C(O)Cc1cccs1 + hydrogen atom, [H]", "bond_dissociation_enthalpy_kj_per_mol": 353}
{"bond": "C-H", "radicals_formed": "CC(C)[C]=C(O)Cc1cccs1 + hydrogen atom, [H]", "bond_dissociation_enthalpy_kj_per_mol": 464}
{"bond": "O-H", "radicals_formed": "CC(C)C=C([O])Cc1cccs1 + hydrogen atom, [H]", "bond_dissociation_enthalpy_kj_per_mol": 342}
{"bond": "C-H", "radicals_formed": "CC(C)C=C(O)[CH]c1cccs1 + hydrogen atom, [H]", "bond_dissociation_enthalpy_kj_per_mol": 334}
{"bond": "C-H", "radicals_formed": "CC(C)C=C(O)Cc1[c]ccs1 + hydrogen atom, [H]", "bond_dissociation_enthalpy_kj_per_mol": 483}
{"bond": "C-H", "radicals_formed": "CC(C)C=C(O)Cc1c[c]cs1 + hydrogen atom, [H]", "bond_dissociation_enthalpy_kj_per_mol": 483}
{"bond": "C-H", "radicals_formed": "CC(C)C=C(O)Cc1cc[c]s1 + hydrogen atom, [H]", "bond_dissociation_enthalpy_kj_per_mol": 492}

**Cc1cc(O)on1**

{"bond": "C-C", "radicals_formed": "methyl radical, [CH3] + Oc1c[c]no1", "bond_dissociation_enthalpy_kj_per_mol": 458}
{"bond": "C-O", "radicals_formed": "Cc1c[c]on1 + hydroxyl radical, [OH]", "bond_dissociation_enthalpy_kj_per_mol": 496}
{"bond": "C-H", "radicals_formed": "[CH2]c1cc(O)on1 + hydrogen atom, [H]", "bond_dissociation_enthalpy_kj_per_mol": 392}
{"bond": "C-H", "radicals_formed": "Cc1[c]c(O)on1 + hydrogen atom, [H]", "bond_dissociation_enthalpy_kj_per_mol": 515}
{"bond": "O-H", "radicals_formed": "Cc1cc([O])on1 + hydrogen atom, [H]", "bond_dissociation_enthalpy_kj_per_mol": 326}

**CON1CCNCC1**

{"bond": "C-O", "radicals_formed": "methyl radical, [CH3] + [O]N1CCNCC1", "bond_dissociation_enthalpy_kj_per_mol": 226}
{"bond": "N-O", "radicals_formed": "methoxy radical, C[O] + C1CNCC[N]1", "bond_dissociation_enthalpy_kj_per_mol": 229}
{"bond": "C-H", "radicals_formed": "[CH2]ON1CCNCC1 + hydrogen atom, [H]", "bond_dissociation_enthalpy_kj_per_mol": 403}
{"bond": "C-H", "radicals_formed": "CON1[CH]CNCC1 + hydrogen atom, [H]", "bond_dissociation_enthalpy_kj_per_mol": 399}
{"bond": "C-H", "radicals_formed": "CON1C[CH]NCC1 + hydrogen atom, [H]", "bond_dissociation_enthalpy_kj_per_mol": 389}
{"bond": "N-H", "radicals_formed": "CON1CC[N]CC1 + hydrogen atom, [H]", "bond_dissociation_enthalpy_kj_per_mol": 397}

**CC(C)(C)C1CC(Br)CO1**

{"bond": "C-C", "radicals_formed": "methyl radical, [CH3] + C[C](C)C1CC(Br)CO1", "bond_dissociation_enthalpy_kj_per_mol": 366}
{"bond": "C-C", "radicals_formed": "tert-butyl radical, C[C](C)C + BrC1C[CH]OC1", "bond_dissociation_enthalpy_kj_per_mol": 350}
{"bond": "C-Br", "radicals_formed": "CC(C)(C)C1C[CH]CO1 + bromine atom, [Br]", "bond_dissociation_enthalpy_kj_per_mol": 289}
{"bond": "C-H", "radicals_formed": "[CH2]C(C)(C)C1CC(Br)CO1 + hydrogen atom, [H]", "bond_dissociation_enthalpy_kj_per_mol": 427}
{"bond": "C-H", "radicals_formed": "CC(C)(C)[C]1CC(Br)CO1 + hydrogen atom, [H]", "bond_dissociation_enthalpy_kj_per_mol": 390}
{"bond": "C-H", "radicals_formed": "CC(C)(C)C1[CH]C(Br)CO1 + hydrogen atom, [H]", "bond_dissociation_enthalpy_kj_per_mol": 397}
{"bond": "C-H", "radicals_formed": "CC(C)(C)C1C[C](Br)CO1 + hydrogen atom, [H]", "bond_dissociation_enthalpy_kj_per_mol": 407}
{"bond": "C-H", "radicals_formed": "CC(C)(C)C1CC(Br)[CH]O1 + hydrogen atom, [H]", "bond_dissociation_enthalpy_kj_per_mol": 365}

**Cc1cccc(C=CCC(C)C)c1**

{"bond": "C-C", "radicals_formed": "methyl radical, [CH3] + CC(C)CC=Cc1c[c]ccc1", "bond_dissociation_enthalpy_kj_per_mol": 431}
{"bond": "C-C", "radicals_formed": "Cc1c[c]ccc1 + [CH]=CCC(C)C", "bond_dissociation_enthalpy_kj_per_mol": 488}
{"bond": "C-C", "radicals_formed": "[CH]=Cc1cccc(C)c1 + [CH2]C(C)C", "bond_dissociation_enthalpy_kj_per_mol": 424}
{"bond": "C-C", "radicals_formed": "[CH2]C=Cc1cccc(C)c1 + isopropyl radical, C[CH]C", "bond_dissociation_enthalpy_kj_per_mol": 289}
{"bond": "C-C", "radicals_formed": "C[CH]CC=Cc1cccc(C)c1 + methyl radical, [CH3]", "bond_dissociation_enthalpy_kj_per_mol": 372}
{"bond": "C-H", "radicals_formed": "[CH2]c1cccc(C=CCC(C)C)c1 + hydrogen atom, [H]", "bond_dissociation_enthalpy_kj_per_mol": 379}
{"bond": "C-H", "radicals_formed": "Cc1[c]ccc(C=CCC(C)C)c1 + hydrogen atom, [H]", "bond_dissociation_enthalpy_kj_per_mol": 472}
{"bond": "C-H", "radicals_formed": "Cc1c[c]cc(C=CCC(C)C)c1 + hydrogen atom, [H]", "bond_dissociation_enthalpy_kj_per_mol": 470}
{"bond": "C-H", "radicals_formed": "Cc1cc[c]c(C=CCC(C)C)c1 + hydrogen atom, [H]", "bond_dissociation_enthalpy_kj_per_mol": 470}
{"bond": "C-H", "radicals_formed": "Cc1cccc([C]=CCC(C)C)c1 + hydrogen atom, [H]", "bond_dissociation_enthalpy_kj_per_mol": 434}
{"bond": "C-H", "radicals_formed": "Cc1cccc(C=[C]CC(C)C)c1 + hydrogen atom, [H]", "bond_dissociation_enthalpy_kj_per_mol": 450}
{"bond": "C-H", "radicals_formed": "Cc1cccc(C=C[CH]C(C)C)c1 + hydrogen atom, [H]", "bond_dissociation_enthalpy_kj_per_mol": 341}
{"bond": "C-H", "radicals_formed": "C[C](C)CC=Cc1cccc(C)c1 + hydrogen atom, [H]", "bond_dissociation_enthalpy_kj_per_mol": 407}
{"bond": "C-H", "radicals_formed": "[CH2]C(C)CC=Cc1cccc(C)c1 + hydrogen atom, [H]", "bond_dissociation_enthalpy_kj_per_mol": 425}
{"bond": "C-H", "radicals_formed": "Cc1[c]c(C=CCC(C)C)ccc1 + hydrogen atom, [H]", "bond_dissociation_enthalpy_kj_per_mol": 468}

**FN1CCC(c2ccccc2)C1**

{"bond": "F-N", "radicals_formed": "fluorine atom, [F] + c1ccc(C2CC[N]C2)cc1", "bond_dissociation_enthalpy_kj_per_mol": 289}
{"bond": "C-C", "radicals_formed": "FN1C[CH]CC1 + phenyl radical, [c]1ccccc1", "bond_dissociation_enthalpy_kj_per_mol": 420}
{"bond": "C-H", "radicals_formed": "FN1C[CH]C(c2ccccc2)C1 + hydrogen atom, [H]", "bond_dissociation_enthalpy_kj_per_mol": 410}
{"bond": "C-H", "radicals_formed": "FN1CC[C](c2ccccc2)C1 + hydrogen atom, [H]", "bond_dissociation_enthalpy_kj_per_mol": 355}
{"bond": "C-H", "radicals_formed": "FN1CCC(c2[c]cccc2)C1 + hydrogen atom, [H]", "bond_dissociation_enthalpy_kj_per_mol": 468}
{"bond": "C-H", "radicals_formed": "FN1CCC(c2c[c]ccc2)C1 + hydrogen atom, [H]", "bond_dissociation_enthalpy_kj_per_mol": 471}
{"bond": "C-H", "radicals_formed": "FN1CCC(c2cc[c]cc2)C1 + hydrogen atom, [H]", "bond_dissociation_enthalpy_kj_per_mol": 473}

**O=C(Nc1cnsn1)c1ccccn1**

{"bond": "C-N", "radicals_formed": "O=[C]c1ccccn1 + [NH]c1cnsn1", "bond_dissociation_enthalpy_kj_per_mol": 389}
{"bond": "C-N", "radicals_formed": "[NH]C(=O)c1ccccn1 + [c]1cnsn1", "bond_dissociation_enthalpy_kj_per_mol": 497}
{"bond": "C-C", "radicals_formed": "O=[C]Nc1cnsn1 + [c]1ccccn1", "bond_dissociation_enthalpy_kj_per_mol": 430}
{"bond": "N-H", "radicals_formed": "O=C([N]c1cnsn1)c1ccccn1 + hydrogen atom, [H]", "bond_dissociation_enthalpy_kj_per_mol": 466}
{"bond": "C-H", "radicals_formed": "O=C(Nc1[c]nsn1)c1ccccn1 + hydrogen atom, [H]", "bond_dissociation_enthalpy_kj_per_mol": 479}
{"bond": "C-H", "radicals_formed": "O=C(Nc1cnsn1)c1[c]cccn1 + hydrogen atom, [H]", "bond_dissociation_enthalpy_kj_per_mol": 484}
{"bond": "C-H", "radicals_formed": "O=C(Nc1cnsn1)c1c[c]ccn1 + hydrogen atom, [H]", "bond_dissociation_enthalpy_kj_per_mol": 471}
{"bond": "C-H", "radicals_formed": "O=C(Nc1cnsn1)c1cc[c]cn1 + hydrogen atom, [H]", "bond_dissociation_enthalpy_kj_per_mol": 477}
{"bond": "C-H", "radicals_formed": "O=C(Nc1cnsn1)c1ccc[c]n1 + hydrogen atom, [H]", "bond_dissociation_enthalpy_kj_per_mol": 455}